Conformers, computed (gas phase, atoms numbered as in the SMILES, hydrogens last, from a machine-learned potential, ±0.1 kcal/mol):

**O=C[C@H]1CCC=C[C@H]1c1ccccc1**

conformer: shape | relative energy (kcal/mol)
- 1: O1-C2-C3-C4 140°; C7-C8-C9-C10 -146° | 0.00
- 2: O1-C2-C3-C4 13°; C7-C8-C9-C10 -153° | 0.42
- 3: O1-C2-C3-C4 -105°; C7-C8-C9-C10 -151° | 2.02

**O=C[C@H]1CCC=C[C@@H]1c1ccccc1**

- 1: O1-C2-C3-C4 -106°; C7-C8-C9-C10 134° | 0.00
- 2: O1-C2-C3-C4 18°; C7-C8-C9-C10 -27° | 0.34
- 3: O1-C2-C3-C4 -131°; C7-C8-C9-C10 -31° | 0.52
- 4: O1-C2-C3-C4 104°; C7-C8-C9-C10 -52° | 1.01

**O=[N+]([O-])[C@H]1C=CCC[C@@H]1Cc1ccccc1**

- 1: O1-N2-C4-C5 -68°; C8-C9-C10-C11 -58°; C9-C10-C11-C12 -90° | 0.00
- 2: O1-N2-C4-C5 -68°; C8-C9-C10-C11 66°; C9-C10-C11-C12 -105° | 0.10
- 3: O1-N2-C4-C5 63°; C8-C9-C10-C11 174°; C9-C10-C11-C12 -70° | 0.86
- 4: O1-N2-C4-C5 -23°; C8-C9-C10-C11 58°; C9-C10-C11-C12 -112° | 1.18
- 5: O1-N2-C4-C5 -85°; C8-C9-C10-C11 178°; C9-C10-C11-C12 -75° | 1.47

**O=[N+]([O-])[C@H]1C=CCC[C@H]1c1ccc(F)cc1**

- 1: O1-N2-C4-C5 -59°; C8-C9-C10-C11 35° | 0.00
- 2: O1-N2-C4-C5 -7°; C8-C9-C10-C11 -92° | 0.98

**O=[N+]([O-])[C@H]1C=CCC[C@@H]1c1ccc(F)cc1**

- 1: O1-N2-C4-C5 -74°; C8-C9-C10-C11 -53° | 0.00
- 2: O1-N2-C4-C5 -109°; C8-C9-C10-C11 -92° | 1.05
- 3: O1-N2-C4-C5 -25°; C8-C9-C10-C11 -96° | 1.59

**O=[N+]([O-])[C@H]1C=CCC[C@H]1c1ccccc1**

- 1: O1-N2-C4-C5 -58°; C8-C9-C10-C11 34° | 0.00
- 2: O1-N2-C4-C5 -6°; C8-C9-C10-C11 -90° | 1.00